# Geometry, computed (isolated molecules, Å, at the energy minimum)

25
C8H15NS
H -0.4859 -2.6347 -1.8843
C -0.5099 -1.2722 -0.1848
C 0.7742 -0.5853 -0.7179
N -1.5661 1.8561 0.3837
H 1.9678 -2.1714 -1.8098
H -0.3252 1.2288 1.9227
H 1.6555 -0.0669 1.1553
C 0.9867 1.7869 0.2940
H 1.7512 2.3973 0.7801
C -2.3840 0.6872 0.5109
H -0.4652 -1.3794 0.9022
C 1.3714 -1.9973 -0.9172
S -2.1339 -0.6911 -0.6615
H -0.2686 2.9394 1.5742
C 1.5470 0.3740 0.1581
H 2.5595 0.4489 -0.2497
C -0.3042 1.9532 1.1048
H -2.2869 0.2984 1.5243
H 1.9436 -2.3008 -0.0399
H -0.2371 -3.5053 -0.3574
C -0.0602 -2.5708 -0.8833
H 0.5528 -0.1326 -1.6877
H 0.8406 2.2252 -0.6983
H -3.4312 0.9471 0.3549
H -1.4920 2.1653 -0.5735

Structure: C1CNCS[C@H]2CC[C@@H]2C1